Proton affinity by substituent (computed, gas phase, 298.15 K, ±0.02 eV)

{"substituent": "nitro", "molecule": "O=C(C[N+](=O)[O-])c1cccc(S)c1", "product": "O=[N+]([O-])CC(=[OH+])c1cccc(S)c1", "proton_affinity_ev": 8.648}
{"substituent": "acetyl", "molecule": "CC(=O)CC(=O)c1cccc(S)c1", "product": "CC(=O)CC(=[OH+])c1cccc(S)c1", "proton_affinity_ev": 8.771}
{"substituent": "chloro", "molecule": "O=C(CCl)c1cccc(S)c1", "product": "[OH+]=C(CCl)c1cccc(S)c1", "proton_affinity_ev": 8.811}
{"substituent": "H", "molecule": "CC(=O)c1cccc(S)c1", "product": "CC(=[OH+])c1cccc(S)c1", "proton_affinity_ev": 8.835}
{"substituent": "methyl", "molecule": "CCC(=O)c1cccc(S)c1", "product": "CCC(=[OH+])c1cccc(S)c1", "proton_affinity_ev": 8.880}
{"substituent": "ethyl", "molecule": "CCCC(=O)c1cccc(S)c1", "product": "CCCC(=[OH+])c1cccc(S)c1", "proton_affinity_ev": 8.971}
{"substituent": "ethynyl", "molecule": "C#CCC(=O)c1cccc(S)c1", "product": "C#CCC(=[OH+])c1cccc(S)c1", "proton_affinity_ev": 8.990}
{"substituent": "mercapto", "molecule": "O=C(CS)c1cccc(S)c1", "product": "[OH+]=C(CS)c1cccc(S)c1", "proton_affinity_ev": 9.000}
{"substituent": "isopropyl", "molecule": "CC(C)CC(=O)c1cccc(S)c1", "product": "CC(C)CC(=[OH+])c1cccc(S)c1", "proton_affinity_ev": 9.006}
{"substituent": "carboxy", "molecule": "O=C(O)CC(=O)c1cccc(S)c1", "product": "O=C(O)CC(=[OH+])c1cccc(S)c1", "proton_affinity_ev": 9.168}
{"substituent": "methoxy", "molecule": "COCC(=O)c1cccc(S)c1", "product": "COCC(=[OH+])c1cccc(S)c1", "proton_affinity_ev": 9.207}
{"substituent": "hydroxymethyl", "molecule": "O=C(CCO)c1cccc(S)c1", "product": "OCCC(=[OH+])c1cccc(S)c1", "proton_affinity_ev": 9.219}